## Calculated enthalpies of homolysis (gas phase, 298.15 K, some bonds left out, from a machine-learned potential, ±2 kJ/mol)

### FC(F)(F)c1ccc(-c2cccs2)cc1 (2-(4-(trifluoromethyl)phenyl)thiophene)

{"bond": "C-F", "radicals_formed": "[F] (fluorine atom) + F[C](F)c1ccc(-c2cccs2)cc1", "enthalpy_of_homolysis_kj_per_mol": 492.7}
{"bond": "C-C", "radicals_formed": "F[C](F)F + [c]1ccc(-c2cccs2)cc1", "enthalpy_of_homolysis_kj_per_mol": 464.1}
{"bond": "C-C", "radicals_formed": "FC(F)(F)c1cc[c]cc1 + [c]1cccs1", "enthalpy_of_homolysis_kj_per_mol": 517.9}
{"bond": "C-H", "radicals_formed": "FC(F)(F)c1[c]cc(-c2cccs2)cc1 + [H] (hydrogen atom)", "enthalpy_of_homolysis_kj_per_mol": 478.1}
{"bond": "C-H", "radicals_formed": "FC(F)(F)c1c[c]c(-c2cccs2)cc1 + [H] (hydrogen atom)", "enthalpy_of_homolysis_kj_per_mol": 473.6}
{"bond": "C-H", "radicals_formed": "FC(F)(F)c1ccc(-c2[c]ccs2)cc1 + [H] (hydrogen atom)", "enthalpy_of_homolysis_kj_per_mol": 481.5}
{"bond": "C-H", "radicals_formed": "FC(F)(F)c1ccc(-c2c[c]cs2)cc1 + [H] (hydrogen atom)", "enthalpy_of_homolysis_kj_per_mol": 483.9}
{"bond": "C-H", "radicals_formed": "FC(F)(F)c1ccc(-c2cc[c]s2)cc1 + [H] (hydrogen atom)", "enthalpy_of_homolysis_kj_per_mol": 492.9}

### CB(C)CCN

{"bond": "C-B", "radicals_formed": "[CH3] (methyl radical) + C[B]CCN", "enthalpy_of_homolysis_kj_per_mol": 432.9}
{"bond": "C-B", "radicals_formed": "C[B]C + [CH2]CN", "enthalpy_of_homolysis_kj_per_mol": 424.7}
{"bond": "C-C", "radicals_formed": "[CH2]B(C)C + [CH2]N", "enthalpy_of_homolysis_kj_per_mol": 313.5}
{"bond": "C-N", "radicals_formed": "[CH2]CB(C)C + [NH2] (amino radical)", "enthalpy_of_homolysis_kj_per_mol": 342.9}
{"bond": "C-H", "radicals_formed": "[CH2]B(C)CCN + [H] (hydrogen atom)", "enthalpy_of_homolysis_kj_per_mol": 402.7}
{"bond": "C-H", "radicals_formed": "CB(C)[CH]CN + [H] (hydrogen atom)", "enthalpy_of_homolysis_kj_per_mol": 386.2}
{"bond": "C-H", "radicals_formed": "CB(C)C[CH]N + [H] (hydrogen atom)", "enthalpy_of_homolysis_kj_per_mol": 366.9}

### CC(=O)Nc1ccc(C(=O)O)[nH]1

{"bond": "C-C", "radicals_formed": "[CH3] (methyl radical) + O=[C]Nc1ccc(C(=O)O)[nH]1", "enthalpy_of_homolysis_kj_per_mol": 379.7}
{"bond": "C-N", "radicals_formed": "C[C]=O (acetyl radical) + [NH]c1ccc(C(=O)O)[nH]1", "enthalpy_of_homolysis_kj_per_mol": 318.7}
{"bond": "C-N", "radicals_formed": "CC([NH])=O + O=C(O)c1cc[c][nH]1", "enthalpy_of_homolysis_kj_per_mol": 496.5}
{"bond": "C-C", "radicals_formed": "CC(=O)Nc1cc[c][nH]1 + O=[C]O", "enthalpy_of_homolysis_kj_per_mol": 493.4}
{"bond": "C-O", "radicals_formed": "CC(=O)Nc1ccc([C]=O)[nH]1 + [OH] (hydroxyl radical)", "enthalpy_of_homolysis_kj_per_mol": 456.1}
{"bond": "C-H", "radicals_formed": "[CH2]C(=O)Nc1ccc(C(=O)O)[nH]1 + [H] (hydrogen atom)", "enthalpy_of_homolysis_kj_per_mol": 408.4}
{"bond": "N-H", "radicals_formed": "CC(=O)[N]c1ccc(C(=O)O)[nH]1 + [H] (hydrogen atom)", "enthalpy_of_homolysis_kj_per_mol": 360.7}
{"bond": "C-H", "radicals_formed": "CC(=O)Nc1[c]cc(C(=O)O)[nH]1 + [H] (hydrogen atom)", "enthalpy_of_homolysis_kj_per_mol": 502.6}
{"bond": "C-H", "radicals_formed": "CC(=O)Nc1c[c]c(C(=O)O)[nH]1 + [H] (hydrogen atom)", "enthalpy_of_homolysis_kj_per_mol": 503.8}
{"bond": "O-H", "radicals_formed": "CC(=O)Nc1ccc(C([O])=O)[nH]1 + [H] (hydrogen atom)", "enthalpy_of_homolysis_kj_per_mol": 461.9}
{"bond": "N-H", "radicals_formed": "CC(=O)NC1=CC=C(C(=O)O)[N]1 + [H] (hydrogen atom)", "enthalpy_of_homolysis_kj_per_mol": 377.4}